## Bond dissociation enthalpies of NC(O)CCCl (calculated, isolated molecules, 298.15 K, ±0.4 kcal/mol)

bond  radicals formed       bond dissociation enthalpy (kcal/mol)
C-N   [NH2] + O[CH]CCCl     88.6
C-O   N[CH]CCCl + [OH]      94.3
C-C   N[CH]O + [CH2]CCl     87.1
C-C   [CH2]C(N)O + [CH2]Cl  90.0
C-Cl  [CH2]CC(N)O + [Cl]    85.6
N-H   [NH]C(O)CCCl + [H]    101.8
C-H   N[C](O)CCCl + [H]     94.2
O-H   NC([O])CCCl + [H]     106.7
C-H   NC(O)[CH]CCl + [H]    100.0
C-H   NC(O)C[CH]Cl + [H]    98.3